Reaction energies, computed (isolated molecules, 298.15 K, ±0.6 kcal/mol):

{"reaction": "CC(O)CCN ⇌ CC=CCN + O (water)", "heat_of_reaction_kcal_per_mol": 13.4, "delta_g_kcal_per_mol": 1.2, "log10_k": -0.9}
{"reaction": "CN=C(CB(O)O)C(F)F + C (methane) ⇌ CC(F)F + CN=CCB(O)O", "heat_of_reaction_kcal_per_mol": -2.6, "delta_g_kcal_per_mol": -4.4, "log10_k": 3.2}
{"reaction": "CCC1C(=O)NC1C(=O)O + CN (methylamine) ⇌ CCC1C(=O)NC1C(=O)NC + O (water)", "heat_of_reaction_kcal_per_mol": -9.2, "delta_g_kcal_per_mol": -8.3, "log10_k": 6.1}
{"reaction": "CC(=O)OOC(=O)CBr + C (methane) ⇌ CC(=O)OOC=O + CCBr (bromoethane)", "heat_of_reaction_kcal_per_mol": 3.9, "delta_g_kcal_per_mol": 1.9, "log10_k": -1.4}